Computed isomers (gas phase, 298.15 K)

C8H15NO2 (±2 kJ/mol)

| isomer | ΔH relative to the lowest isomer listed (kJ/mol) |
| --- | --- |
| CON1CCO[C@H](C2CC2)C1 | 404.2 |
| C=C[C@H](COC)N/C=C\OC | 341.7 |
| C=CO[C@H](/C=C/N(C)C)OC | 317.0 |
| CC[C@H]1CCN(C(=O)OC)C1 | 56.6 |
| CC(C)N1CC[C@H](O)CC1=O | 55.3 |
| CC(C)(C)CC(=O)CC(N)=O | 19.8 |
| NC[C@@H]1CC[C@@H](C(=O)O)CC1 | 18.5 |
| C[C@H]1CCC[C@@](N)(C(=O)O)C1 | 0.0 |

C12H13NO2 (±1 kJ/mol)

| isomer | ΔH relative to the lowest isomer listed (kJ/mol) |
| --- | --- |
| C=C/C=C(/OC)C(=O)c1ccc(N)cc1 | 0.7 |
| C=C/C=C(\OC)C(=O)c1ccc(N)cc1 | 0.0 |

C10H7N5OS (±3 kJ/mol)

| isomer | ΔH relative to the lowest isomer listed (kJ/mol) |
| --- | --- |
| c1ccc2c(OCc3nnns3)cnnc2c1 | 105.0 |
| c1cnc(COc2ccc3csnc3n2)nn1 | 0.0 |